# Reaction energies, calculated (gas phase, 298.15 K, ±0.7 kcal/mol)

reaction: type, ΔH (kcal/mol), Gibbs energy of reaction (kcal/mol)
CCCC=CC(=O)CC(=O)OC + water (O) -> CCCC=CC(=O)CC(=O)O + methanol (CO): hydrolysis of the C(=O)-O bond, 4.4, 2.9
CCCC=CC(=O)CC(=O)OC + hydrogen ([H][H]) -> CCCC=CC(O)CC(=O)OC: hydrogenation of the C=O bond, -14.9, -5.3
CCCC=CC(=O)CC(=O)OC + hydrogen chloride (Cl) -> CCCC(Cl)CC(=O)CC(=O)OC: addition of hydrogen chloride to the C=C bond, -14.1, -3.0
CCCC=CC(=O)CC(=O)OC + water (O) -> CCCCC(O)C(=O)CC(=O)OC: addition of water to the C=C bond, -8.4, 3.7
CCCC=CC(=O)CC(=O)OC + methylamine (CN) -> CCCC=CC(CC(=O)OC)=NC + water (O): imine formation with methylamine, -1.7, -0.6
CCCC=CC(=O)CC(=O)OC + hydrogen ([H][H]) -> CCCCCC(=O)CC(=O)OC: hydrogenation of the C=C bond, -26.9, -18.4
CCCC=CC(=O)CC(=O)OC + methanol (CO) -> CCCC=CC(O)(CC(=O)OC)OC: addition of methanol to the carbonyl group, -10.9, 2.4
CCCC=CC(=O)CC(=O)OC + 1,3-butadiene (C=CC=C) -> CCCC1CC=CCC1C(=O)CC(=O)OC: Diels-Alder reaction with 1,3-butadiene, -36.5, -21.5
CCCC=CC(=O)CC(C)(C)C + hydrogen cyanide (C#N) -> CCCC=CC(O)(C#N)CC(C)(C)C: addition of hydrogen cyanide to the carbonyl group, -6.7, 4.9
CCCC=CC(=O)CC(C)(C)C + 1,3-butadiene (C=CC=C) -> CCCC1CC=CCC1C(=O)CC(C)(C)C: Diels-Alder reaction with 1,3-butadiene, -37.9, -22.6
CCCC=CC(=O)CC(C)(C)C + hydrogen chloride (Cl) -> CCCCC(Cl)C(=O)CC(C)(C)C: addition of hydrogen chloride to the C=C bond, -11.5, -0.6
CCCC=CC(=O)CC(C)(C)C + hydrogen chloride (Cl) -> CCCC(Cl)CC(=O)CC(C)(C)C: addition of hydrogen chloride to the C=C bond, -14.6, -3.1
CCCC=CC(=O)CC(C)(C)C + water (O) -> CCCC=CC(O)(O)CC(C)(C)C: hydration of the carbonyl group, -0.5, 11.4
CCCC=CC(=O)CC(C)(C)C + chlorine (ClCl) -> CCCC=CC(=O)CC(C)(C)CCl + hydrogen chloride (Cl): chlorination of a saturated carbon, -30.0, -29.2
CCCC=CC(=O)CC(C)(C)C + chlorine (ClCl) -> CC(C)(C)CC(=O)C=CCCCCl + hydrogen chloride (Cl): chlorination of a saturated carbon, -28.6, -27.7
CCCC=CC(=O)CC(C)(C)C + hydrogen bromide (Br) -> CCCCC(Br)C(=O)CC(C)(C)C: addition of hydrogen bromide to the C=C bond, -13.9, -2.6
CCCC=CC(=O)CC(C)=O + bromine (BrBr) -> CCCC(Br)C(Br)C(=O)CC(C)=O: addition of bromine to the C=C bond, -23.6, -11.8
CCCC=CC(=O)CC(C)=O + methanol (CO) -> CCCC=CC(O)(CC(C)=O)OC: addition of methanol to the carbonyl group, -7.0, 6.3
CCCC=CC(=O)CC(C)=O + hydrogen cyanide (C#N) -> CCCC=CC(=O)CC(C)(O)C#N: addition of hydrogen cyanide to the carbonyl group, -12.4, -0.3
CCCC=CC(=O)CC(C)=O + hydrogen chloride (Cl) -> CCCC(Cl)CC(=O)CC(C)=O: addition of hydrogen chloride to the C=C bond, -13.3, -2.5
CCCC=CC(=O)CC(C)=O + hydroxylamine (NO) -> CCCC=CC(=O)CC(C)=NO + water (O): oxime formation, -11.0, -9.3
CCCC=CC(=O)CC(C)=O + chlorine (ClCl) -> CCCC=CC(=O)CC(=O)CCl + hydrogen chloride (Cl): chlorination of a saturated carbon, -24.4, -24.0
CCCC=CC(=O)CC(C)=O + water (O) -> CCCC(O)CC(=O)CC(C)=O: addition of water to the C=C bond, -9.4, 3.1
CCCC=CC(=O)CC(C)=O + methylamine (CN) -> CCCC=CC(=O)CC(C)=NC + water (O): imine formation with methylamine, -1.1, -0.1